# Geometry of O=CC#COc1ccccc1, C9H6O2, calculated (isolated molecules, Å, at the energy minimum)

17
O=CC#COc1ccccc1
O -1.828 2.947 -3.171
C -0.788 3.280 -2.646
C -0.097 2.485 -1.666
C 0.504 1.843 -0.838
O 1.164 1.174 0.048
C 0.634 -0.056 0.471
C -0.551 -0.565 -0.026
C -0.990 -1.794 0.461
C -0.255 -2.482 1.417
C 0.935 -1.941 1.897
C 1.390 -0.718 1.425
H -0.304 4.235 -2.896
H -1.116 -0.021 -0.768
H -1.914 -2.208 0.085
H -0.604 -3.434 1.788
H 1.512 -2.471 2.641
H 2.308 -0.274 1.778

Rotational constants (GHz): 3.150, 0.519, 0.445